Calculated enthalpies of isomers of C7H16O2Si (gas phase, 298.15 K, machine-learned potential, ±0.8 kJ/mol):

{"isomer": "C[Si](C)(C)[C@@H](O)C[C@H]1CO1", "relative_enthalpy_kj_per_mol": 0}
{"isomer": "C[Si](C)(C)[C@@H](O)C[C@@H]1CO1", "relative_enthalpy_kj_per_mol": 0}